## Computed conformers (isolated molecules, atoms numbered as in the SMILES, hydrogens last, ±0.1 kcal/mol)

### C=CC/C=C/OCN(C)C

conformer: shape | relative energy (kcal/mol)
- 1: C1-C2-C3-C4 118°; C2-C3-C4-C5 118°; C4-C5-O6-C7 0°; C5-O6-C7-N8 -180°; O6-C7-N8-C9 -64° | 0.00
- 2: C1-C2-C3-C4 -8°; C2-C3-C4-C5 116°; C4-C5-O6-C7 0°; C5-O6-C7-N8 -179°; O6-C7-N8-C9 -64° | 0.14
- 3: C1-C2-C3-C4 117°; C2-C3-C4-C5 -13°; C4-C5-O6-C7 2°; C5-O6-C7-N8 179°; O6-C7-N8-C9 -63° | 0.74
- 4: C1-C2-C3-C4 -7°; C2-C3-C4-C5 115°; C4-C5-O6-C7 -3°; C5-O6-C7-N8 73°; O6-C7-N8-C9 -172° | 1.83
- 5: C1-C2-C3-C4 120°; C2-C3-C4-C5 118°; C4-C5-O6-C7 167°; C5-O6-C7-N8 177°; O6-C7-N8-C9 -64° | 1.90

### C=CC/C=C\OCN(C)C

- 1: C1-C2-C3-C4 6°; C2-C3-C4-C5 -106°; C4-C5-O6-C7 160°; C5-O6-C7-N8 -92°; O6-C7-N8-C9 -61° | 0.00
- 2: C1-C2-C3-C4 119°; C2-C3-C4-C5 117°; C4-C5-O6-C7 170°; C5-O6-C7-N8 180°; O6-C7-N8-C9 -64° | 0.65
- 3: C1-C2-C3-C4 117°; C2-C3-C4-C5 119°; C4-C5-O6-C7 -168°; C5-O6-C7-N8 -173°; O6-C7-N8-C9 -65° | 0.65
- 4: C1-C2-C3-C4 -8°; C2-C3-C4-C5 113°; C4-C5-O6-C7 -167°; C5-O6-C7-N8 -178°; O6-C7-N8-C9 64° | 0.75
- 5: C1-C2-C3-C4 116°; C2-C3-C4-C5 -85°; C4-C5-O6-C7 -174°; C5-O6-C7-N8 -167°; O6-C7-N8-C9 64° | 1.13